Computed vibrations (isolated molecules, harmonic):

**COCNC(=O)[C@@H](N)c1ccc(F)cc1, C10H13FN2O2**

Harmonic vibrations (cm^-1): 22, 36, 48, 68, 92, 128, 170, 191, 220, 250, 288, 346, 357, 374, 391, 411, 426, 463, 490, 554, 569, 599, 626, 646, 734, 762, 804, 837, 847, 864, 897, 932, 948, 962, 990, 1034, 1058, 1106, 1115, 1135, 1171, 1174, 1184, 1194, 1232, 1236, 1265, 1267, 1315, 1319, 1346, 1366, 1380, 1429, 1450, 1481, 1498, 1500, 1515, 1549, 1558, 1631, 1644, 1658, 1750, 2960, 3020, 3065, 3086, 3137, 3150, 3175, 3202, 3217, 3217, 3504, 3601, 3620
Zero-point energy: 597 kJ/mol
Entropy at 298.15 K (vibrations below 60 cm^-1 counted as 60): 506.4 J/(mol K)
Rotational constants (GHz): 0.886, 0.360, 0.305

**C=C[C@@H](O)OC(=O)CS, C5H8O3S**

Harmonic vibrations (cm^-1): 32, 72, 85, 129, 176, 214, 258, 300, 348, 393, 521, 557, 574, 626, 698, 752, 773, 843, 927, 949, 969, 991, 1016, 1030, 1044, 1168, 1206, 1259, 1283, 1320, 1337, 1398, 1436, 1471, 1494, 1707, 1768, 2706, 3047, 3101, 3165, 3170, 3190, 3262, 3785
Zero-point energy: 338 kJ/mol
Entropy at 298.15 K (vibrations below 60 cm^-1 counted as 60): 417.2 J/(mol K)
Rotational constants (GHz): 3.255, 0.652, 0.579

**N#Cc1c(CCO)cccc1CCNC(=O)c1nnco1, C14H14N4O3**

Harmonic vibrations (cm^-1): 16, 20, 37, 48, 57, 75, 78, 102, 117, 138, 150, 175, 205, 256, 280, 287, 294, 328, 342, 364, 406, 429, 457, 478, 510, 546, 554, 574, 598, 617, 646, 668, 679, 766, 786, 791, 796, 808, 826, 869, 889, 919, 946, 967, 984, 993, 999, 1019, 1032, 1050, 1068, 1084, 1092, 1108, 1148, 1160, 1186, 1199, 1208, 1234, 1268, 1272, 1281, 1287, 1312, 1325, 1337, 1378, 1386, 1400, 1408, 1421, 1488, 1492, 1492, 1497, 1508, 1519, 1543, 1563, 1597, 1630, 1642, 1770, 2270, 3028, 3047, 3048, 3076, 3093, 3098, 3114, 3137, 3178, 3186, 3203, 3301, 3604, 3844
Zero-point energy: 715 kJ/mol
Entropy at 298.15 K (vibrations below 60 cm^-1 counted as 60): 604.4 J/(mol K)
Rotational constants (GHz): 0.578, 0.179, 0.162

**C#Cc1ccc2ccc(S(C)(=O)=O)cc2n1, C12H9NO2S**

Harmonic vibrations (cm^-1): 27, 69, 88, 97, 156, 170, 214, 216, 254, 295, 310, 347, 384, 418, 425, 446, 480, 504, 528, 545, 618, 634, 636, 656, 664, 689, 708, 777, 786, 798, 822, 869, 934, 949, 968, 975, 982, 987, 998, 1093, 1147, 1159, 1186, 1215, 1227, 1273, 1314, 1351, 1358, 1382, 1414, 1437, 1459, 1462, 1474, 1537, 1590, 1642, 1659, 2171, 3059, 3166, 3176, 3185, 3188, 3213, 3214, 3216, 3462
Zero-point energy: 478 kJ/mol
Entropy at 298.15 K (vibrations below 60 cm^-1 counted as 60): 487.7 J/(mol K)
Rotational constants (GHz): 1.212, 0.249, 0.217